Calculated conformers (isolated molecules, atoms numbered as in the SMILES, hydrogens last, ±0.1 kcal/mol)

C=CC/C=C\[C@H]1C[C@H]1c1ccc(OC)cc1

| conformer | shape | energy above the lowest (kcal/mol) |
| --- | --- | --- |
| 1 | C1-C2-C3-C4 -8°; C2-C3-C4-C5 104°; C4-C5-C6-C7 159°; C7-C8-C9-C10 147°; C11-C12-O13-C14 0° | 0.00 |
| 2 | C1-C2-C3-C4 10°; C2-C3-C4-C5 -99°; C4-C5-C6-C7 148°; C7-C8-C9-C10 -40°; C11-C12-O13-C14 0° | 0.23 |
| 3 | C1-C2-C3-C4 -119°; C2-C3-C4-C5 101°; C4-C5-C6-C7 160°; C7-C8-C9-C10 139°; C11-C12-O13-C14 0° | 0.58 |
| 4 | C1-C2-C3-C4 -122°; C2-C3-C4-C5 109°; C4-C5-C6-C7 151°; C7-C8-C9-C10 -37°; C11-C12-O13-C14 0° | 0.59 |
| 5 | C1-C2-C3-C4 -16°; C2-C3-C4-C5 124°; C4-C5-C6-C7 -151°; C7-C8-C9-C10 -162°; C11-C12-O13-C14 -1° | 0.70 |

C=CC/C=C\[C@H]1C[C@@H]1c1ccc(OC)cc1

| conformer | shape | energy above the lowest (kcal/mol) |
| --- | --- | --- |
| 1 | C1-C2-C3-C4 -115°; C2-C3-C4-C5 -123°; C4-C5-C6-C7 149°; C7-C8-C9-C10 -135°; C11-C12-O13-C14 -178° | 0.00 |
| 2 | C1-C2-C3-C4 118°; C2-C3-C4-C5 100°; C4-C5-C6-C7 149°; C7-C8-C9-C10 52°; C11-C12-O13-C14 180° | 0.01 |
| 3 | C1-C2-C3-C4 8°; C2-C3-C4-C5 -111°; C4-C5-C6-C7 149°; C7-C8-C9-C10 61°; C11-C12-O13-C14 -180° | 0.08 |
| 4 | C1-C2-C3-C4 -117°; C2-C3-C4-C5 -115°; C4-C5-C6-C7 -135°; C7-C8-C9-C10 -32°; C11-C12-O13-C14 180° | 0.50 |
| 5 | C1-C2-C3-C4 -118°; C2-C3-C4-C5 -114°; C4-C5-C6-C7 -148°; C7-C8-C9-C10 150°; C11-C12-O13-C14 -1° | 0.56 |